**Conformers, calculated (isolated molecules, atoms numbered as in the SMILES, hydrogens last, machine-learned potential, ±0.4 kJ/mol)**

C=C(C)[C@@H]1COCO1:

conformer: shape; ΔE (kJ/mol)
- 1: C1-C2-C4-C5 -116°; 0.00
- 2: C1-C2-C4-C5 -105°; 1.43
- 3: C1-C2-C4-C5 114°; 1.92
- 4: C1-C2-C4-C5 104°; 3.66
- 5: C1-C2-C4-C5 6°; 7.35

CC(=O)C[C@@H]1COCO1:

conformer: shape | ΔE (kJ/mol)
- 1: C1-C2-C4-C5 -179°; C2-C4-C5-C6 -71° | 0.00
- 2: C1-C2-C4-C5 -175°; C2-C4-C5-C6 -69° | 0.03
- 3: C1-C2-C4-C5 88°; C2-C4-C5-C6 45° | 4.37
- 4: C1-C2-C4-C5 99°; C2-C4-C5-C6 64° | 5.71
- 5: C1-C2-C4-C5 35°; C2-C4-C5-C6 171° | 8.01

CC(=O)O[C@@H]1COCO1:

- 1: C1-C2-O4-C5 -178°; C2-O4-C5-C6 -73° | 0.00
- 2: C1-C2-O4-C5 -177°; C2-O4-C5-C6 -162° | 0.30
- 3: C1-C2-O4-C5 -178°; C2-O4-C5-C6 -80° | 1.76
- 4: C1-C2-O4-C5 -175°; C2-O4-C5-C6 -165° | 2.58
- 5: C1-C2-O4-C5 177°; C2-O4-C5-C6 61° | 8.90

COC(=O)[C@@H]1COCO1:

- 1: C1-O2-C3-O4 -1°; O2-C3-C5-C6 -85° | 0.00
- 2: C1-O2-C3-O4 -1°; O2-C3-C5-C6 86° | 1.10
- 3: C1-O2-C3-O4 -1°; O2-C3-C5-C6 -78° | 1.61
- 4: C1-O2-C3-O4 0°; O2-C3-C5-C6 107° | 1.82

CS(=O)(=O)[C@@H]1COCO1:

conformer: shape; ΔE (kJ/mol)
- 1: C1-S2-C5-C6 175°; 0.00
- 2: C1-S2-C5-C6 66°; 6.80
- 3: C1-S2-C5-C6 71°; 13.38
- 4: C1-S2-C5-C6 -64°; 17.97

C[S@@](=O)[C@H]1COCO1:

- 1: C1-S2-C4-C5 -170°; 0.00
- 2: C1-S2-C4-C5 -60°; 1.72
- 3: C1-S2-C4-C5 -70°; 10.88
- 4: C1-S2-C4-C5 66°; 12.33
- 5: C1-S2-C4-C5 75°; 16.82